# Conformers of CN(O)[C@H]1SCC[C@H](C(=O)CN)[C@H](OC(F)(F)F)S1, computed (isolated molecules, atoms numbered as in the SMILES, hydrogens last, ±0.1 kcal/mol)

conformer: shape, relative energy (kcal/mol)
1: C1-N2-O3-H23 -148°; C1-N2-C4-S5 49°; C7-C8-C9-O10 -50°; C8-C9-C11-N12 177°; C9-C11-N12-H32 51°, 0.00
2: C1-N2-O3-H23 121°; C1-N2-C4-S5 -80°; C7-C8-C9-O10 5°; C8-C9-C11-N12 171°; C9-C11-N12-H32 34°, 0.11
3: C1-N2-O3-H23 -146°; C1-N2-C4-S5 49°; C7-C8-C9-O10 -89°; C8-C9-C11-N12 -173°; C9-C11-N12-H32 62°, 0.39
4: C1-N2-O3-H23 -118°; C1-N2-C4-S5 -51°; C7-C8-C9-O10 -4°; C8-C9-C11-N12 172°; C9-C11-N12-H32 42°, 0.93
5: C1-N2-O3-H23 -118°; C1-N2-C4-S5 -53°; C7-C8-C9-O10 -4°; C8-C9-C11-N12 -167°; C9-C11-N12-H32 -26°, 1.76